# Conformers of CCC[C@@H](CCl)N1CSCCC[C@@H]1NC(C)=O, calculated (gas phase, atoms numbered as in the SMILES, hydrogens last, ±0.4 kJ/mol)

{"conformer": "1", "shape": "C1-C2-C3-C4 57°; C2-C3-C4-C5 65°; C3-C4-C5-Cl6 -169°; C3-C4-N7-C8 -48°; C12-C13-N14-C15 83°", "delta_e_kj_per_mol": 0.00}
{"conformer": "2", "shape": "C1-C2-C3-C4 170°; C2-C3-C4-C5 60°; C3-C4-C5-Cl6 -179°; C3-C4-N7-C8 142°; C12-C13-N14-C15 110°", "delta_e_kj_per_mol": 5.70}
{"conformer": "3", "shape": "C1-C2-C3-C4 174°; C2-C3-C4-C5 52°; C3-C4-C5-Cl6 53°; C3-C4-N7-C8 146°; C12-C13-N14-C15 85°", "delta_e_kj_per_mol": 8.97}
{"conformer": "4", "shape": "C1-C2-C3-C4 -174°; C2-C3-C4-C5 -40°; C3-C4-C5-Cl6 -60°; C3-C4-N7-C8 -54°; C12-C13-N14-C15 80°", "delta_e_kj_per_mol": 9.04}
{"conformer": "5", "shape": "C1-C2-C3-C4 -178°; C2-C3-C4-C5 172°; C3-C4-C5-Cl6 73°; C3-C4-N7-C8 -45°; C12-C13-N14-C15 81°", "delta_e_kj_per_mol": 16.73}